Tautomers (computed, isolated molecules, 298.15 K, ±3 kJ/mol)

tautomer A: tautomer B; ΔH (A to B) (kJ/mol); ΔG (A to B) (kJ/mol)
CCc1cc(C(F)(F)F)ccc1NC(C)=O: CCc1cc(C(F)(F)F)ccc1N=C(C)O; 35; 36
CCc1cc(C(F)(F)F)ccc1NC(C)=O: C=C(O)Nc1ccc(C(F)(F)F)cc1CC; 98; 101